Tautomers (calculated, gas phase, 298.15 K, machine-learned potential, ±0.4 kcal/mol):

{"tautomer_a": "CC(=O)ON=CCl", "tautomer_b": "C=C(O)ON=CCl", "delta_h_a_to_b_kcal_per_mol": 22.7, "delta_g_a_to_b_kcal_per_mol": 23.5}
{"tautomer_a": "COC(=O)C(N)Cl", "tautomer_b": "COC(O)=C(N)Cl", "delta_h_a_to_b_kcal_per_mol": 28.9, "delta_g_a_to_b_kcal_per_mol": 28.4}
{"tautomer_a": "COC(=O)C(N)Cl", "tautomer_b": "COC(O)C(=N)Cl", "delta_h_a_to_b_kcal_per_mol": 19.8, "delta_g_a_to_b_kcal_per_mol": 19.8}
{"tautomer_a": "O=CCCC(=O)CCO", "tautomer_b": "OC=CC=C(O)CCO", "delta_h_a_to_b_kcal_per_mol": 15.5, "delta_g_a_to_b_kcal_per_mol": 16.3}
{"tautomer_a": "O=CCCC(=O)CCO", "tautomer_b": "O=CCC=C(O)CCO", "delta_h_a_to_b_kcal_per_mol": 11.9, "delta_g_a_to_b_kcal_per_mol": 12.4}
{"tautomer_a": "O=CCCC(=O)CCO", "tautomer_b": "O=C(CC=CO)CCO", "delta_h_a_to_b_kcal_per_mol": 7.2, "delta_g_a_to_b_kcal_per_mol": 7.8}
{"tautomer_a": "O=CCCC(=O)CCO", "tautomer_b": "O=CCCC(O)=CCO", "delta_h_a_to_b_kcal_per_mol": 11.7, "delta_g_a_to_b_kcal_per_mol": 11.7}
{"tautomer_a": "CN(C)CSC[N+](=O)[O-]", "tautomer_b": "CN(C)CSC=[N+]([O-])O", "delta_h_a_to_b_kcal_per_mol": 10.3, "delta_g_a_to_b_kcal_per_mol": 10.3}
{"tautomer_a": "CC(=O)OC=CB(O)O", "tautomer_b": "C=C(O)OC=CB(O)O", "delta_h_a_to_b_kcal_per_mol": 26.6, "delta_g_a_to_b_kcal_per_mol": 26.6}
{"tautomer_a": "NNC(=O)NC(N)=O", "tautomer_b": "NNC(O)=NC(N)=O", "delta_h_a_to_b_kcal_per_mol": 7.7, "delta_g_a_to_b_kcal_per_mol": 7.2}
{"tautomer_a": "NNC(=O)NC(N)=O", "tautomer_b": "NNC(=O)N=C(N)O", "delta_h_a_to_b_kcal_per_mol": 6.9, "delta_g_a_to_b_kcal_per_mol": 6.8}
{"tautomer_a": "NNC(=O)NC(N)=O", "tautomer_b": "N=C(O)N=C(O)NN", "delta_h_a_to_b_kcal_per_mol": 20.8, "delta_g_a_to_b_kcal_per_mol": 21.4}
{"tautomer_a": "NNC(=O)NC(N)=O", "tautomer_b": "NN=C(O)NC(N)=O", "delta_h_a_to_b_kcal_per_mol": 11.3, "delta_g_a_to_b_kcal_per_mol": 11.7}
{"tautomer_a": "COc1cnc[nH]1", "tautomer_b": "COc1c[nH]cn1", "delta_h_a_to_b_kcal_per_mol": -2.6, "delta_g_a_to_b_kcal_per_mol": -2.8}
{"tautomer_a": "COC(CC(N)=O)OC", "tautomer_b": "COC(C=C(N)O)OC", "delta_h_a_to_b_kcal_per_mol": 19.5, "delta_g_a_to_b_kcal_per_mol": 19.7}
{"tautomer_a": "COC(CC(N)=O)OC", "tautomer_b": "COC(CC(=N)O)OC", "delta_h_a_to_b_kcal_per_mol": 12.8, "delta_g_a_to_b_kcal_per_mol": 13.4}